Calculated positions (Å), relaxed molecules. Atoms in the order of the SMILES, hydrogens last

{"atoms": ["N", "C", "C", "C", "O", "C", "O", "O", "C", "C", "Cl", "H", "H", "H", "H", "H", "H", "H", "H"],
 "positions": [[1.416, 3.967, 2.926], [0.817, 3.064, 2.526], [0.108, 1.891, 2.019], [1.103, 0.815, 1.6], [0.412, -0.376, 1.216], [-0.091, -0.355, -0.019], [-0.022, 0.565, -0.791], [-0.679, -1.528, -0.24], [-1.276, -1.669, -1.54], [-0.214, -2.033, -2.553], [-1.003, -2.341, -4.117], [-0.502, 2.184, 1.166], [-0.546, 1.506, 2.8], [1.727, 0.52, 2.437], [1.723, 1.165, 0.779], [-1.998, -2.471, -1.434], [-1.777, -0.746, -1.821], [0.309, -2.937, -2.261], [0.49, -1.219, -2.692]]}

Bonds of each atom but hydrogen, with their lengths:
N1: C2 1.155
C2: N1 1.155, C3 1.461
C3: C2 1.461, C4 1.524, H12 1.089, H13 1.089
C4: C3 1.524, O5 1.429, H14 1.085, H15 1.087
O5: C4 1.429, C6 1.334
C6: O5 1.334, O7 1.203, O8 1.331
O7: C6 1.203
O8: C6 1.331, C9 1.437
C9: O8 1.437, C10 1.512, H16 1.084, H17 1.087
C10: C9 1.512, Cl11 1.779, H18 1.084, H19 1.085
Cl11: C10 1.779

Double bond: C6=O7
Triple bond: N1#C2

SMILES: N#CCCOC(=O)OCCCl

{"atoms": ["O", "N", "O", "C", "C", "N", "O", "C", "C", "C", "C", "Cl", "C", "C", "H", "H", "H", "H", "H", "H", "H"],
 "positions": [[-0.577, -2.605, -1.059], [-1.086, -1.765, -1.781], [-2.242, -1.764, -2.171], [-0.206, -0.646, -2.26], [0.757, -0.228, -1.194], [1.982, -0.303, -1.569], [2.875, 0.151, -0.606], [0.231, 0.23, 0.108], [-0.921, 1.019, 0.144], [-1.457, 1.445, 1.352], [-0.843, 1.057, 2.535], [-1.503, 1.576, 4.045], [0.29, 0.252, 2.524], [0.826, -0.155, 1.313], [-0.883, 0.143, -2.57], [0.336, -1.031, -3.118], [3.718, 0.065, -1.057], [-1.407, 1.322, -0.773], [-2.34, 2.064, 1.38], [0.744, -0.05, 3.456], [1.704, -0.78, 1.3]]}

Bonds of each atom but hydrogen, with their lengths:
O1: N2 1.219
N2: O1 1.219, O3 1.220, C4 1.502
O3: N2 1.220
C4: N2 1.502, C5 1.496, H15 1.085, H16 1.085
C5: C4 1.496, N6 1.283, C8 1.477
N6: C5 1.283, O7 1.390
O7: N6 1.390, H17 0.960
C8: C5 1.477, C9 1.397, C14 1.398
C9: C8 1.397, C10 1.389, H18 1.081
C10: C9 1.389, C11 1.388, H19 1.079
C11: C10 1.388, Cl12 1.728, C13 1.390
Cl12: C11 1.728
C13: C11 1.390, C14 1.385, H20 1.080
C14: C8 1.398, C13 1.385, H21 1.078

Double bonds: O1=N2, C5=N6
Aromatic bonds: C8:C9, C8:C14, C9:C10, C10:C11, C11:C13, C13:C14

SMILES: O=[N+]([O-])C/C(=N/O)c1ccc(Cl)cc1

{"atoms": ["N", "N", "C", "C", "C", "C", "N", "O", "O", "C", "O", "H", "H", "H", "H", "H", "H", "H"],
 "positions": [[3.939, -1.118, 1.369], [2.809, -1.21, 1.3], [1.518, -1.331, 1.181], [0.773, -0.318, 0.405], [-0.451, -0.872, -0.322], [-1.357, 0.344, -0.472], [-1.304, 0.902, -1.861], [-0.208, 0.957, -2.399], [-2.351, 1.298, -2.347], [-0.749, 1.379, 0.506], [0.203, 0.675, 1.274], [1.054, -2.068, 1.814], [1.44, 0.173, -0.311], [-0.207, -1.334, -1.273], [-0.944, -1.603, 0.316], [-2.407, 0.145, -0.29], [-0.273, 2.182, -0.064], [-1.489, 1.8, 1.179]]}

Bonds of each atom but hydrogen, with their lengths:
N1: N2 1.136
N2: N1 1.136, C3 1.302
C3: N2 1.302, C4 1.478, H12 1.077
C4: C3 1.478, C5 1.528, O11 1.437, H13 1.095
C5: C4 1.528, C6 1.524, H14 1.085, H15 1.088
C6: C5 1.524, N7 1.498, C10 1.548, H16 1.084
N7: C6 1.498, O8 1.222, O9 1.220
O8: N7 1.222
O9: N7 1.220
C10: C6 1.548, O11 1.411, H17 1.094, H18 1.085
O11: C4 1.437, C10 1.411

Double bonds: N1=N2, N2=C3, N7=O8

SMILES: [N-]=[N+]=C[C@H]1C[C@H]([N+](=O)[O-])CO1

{"atoms": ["C", "S", "O", "C", "N", "Si", "C", "C", "C", "C", "O", "O", "H", "H", "H", "H", "H", "H", "H", "H", "H", "H", "H", "H", "H", "H", "H"],
 "positions": [[2.241, -1.984, -1.006], [1.155, -0.872, -1.897], [1.971, -0.236, -2.987], [1.014, 0.435, -0.59], [0.276, -0.044, 0.523], [-1.43, 0.229, 0.744], [-1.849, -0.528, 2.388], [-1.827, 2.052, 0.735], [-2.339, -0.593, -0.657], [2.413, 0.909, -0.191], [2.74, 0.978, 0.964], [3.226, 1.222, -1.191], [1.766, -2.235, -0.06], [2.354, -2.874, -1.62], [3.206, -1.505, -0.856], [0.526, 1.244, -1.147], [0.866, -0.035, 1.347], [-1.632, -1.597, 2.399], [-1.284, -0.058, 3.195], [-2.909, -0.399, 2.61], [-1.314, 2.571, 1.546], [-2.899, 2.216, 0.854], [-1.53, 2.525, -0.203], [-3.415, -0.448, -0.554], [-2.141, -1.665, -0.683], [-2.046, -0.179, -1.624], [2.862, 0.871, -2.042]]}

Bonds of each atom but hydrogen, with their lengths:
C1: S2 1.792, H13 1.088, H14 1.087, H15 1.088
S2: C1 1.792, O3 1.503, C4 1.854
O3: S2 1.503
C4: S2 1.854, N5 1.419, C10 1.530, H16 1.097
N5: C4 1.419, Si6 1.742, H17 1.013
Si6: N5 1.742, C7 1.858, C8 1.866, C9 1.861
C7: Si6 1.858, H18 1.091, H19 1.092, H20 1.091
C8: Si6 1.866, H21 1.091, H22 1.091, H23 1.092
C9: Si6 1.861, H24 1.091, H25 1.090, H26 1.092
C10: C4 1.530, O11 1.202, O12 1.326
O11: C10 1.202
O12: C10 1.326, H27 0.990

Double bonds: S2=O3, C10=O11

SMILES: C[S@](=O)[C@@H](N[Si](C)(C)C)C(=O)O